## Deprotonation enthalpies of CN=CC[N+](=O)[O-], computed (isolated molecules, 298.15 K, from a machine-learned potential, ±1.8 kJ/mol)

ion formed             atom  deprotonation enthalpy (kJ/mol)
CN=C[CH-][N+](=O)[O-]  C     1409.3